Enthalpies of isomers, calculated (gas phase, 298.15 K)

C8H9FO3S (±0.02 eV)

isomer: relative enthalpy (eV)
CS(=O)(=O)OCc1ccc(F)cc1: 0.000
O=S(=O)(OCCF)c1ccccc1: 0.282
CS(=O)(=O)c1c(F)cccc1CO: 0.472

C12H9NO (±0.01 eV)

CC#C[C@@H]1O[C@@H]1c1ccc(C#N)cc1: 0.000
CC#C[C@@H]1O[C@H]1c1ccc(C#N)cc1: 0.011

C7H16N2O2 (±0.02 eV)

CC(C)(C)[C@@H](NCN)C(=O)O: 0.000
COCNC(=O)[C@@H](N)C(C)C: 0.395
CC(=O)NC[C@@H](O)CN(C)C: 0.453
COC(=O)C[C@@H](N)CN(C)C: 0.804
CO[C@@]1(NO)CNCC[C@H]1C: 2.516
CC(C)(C)C[C@@H](N)C[N+](=O)[O-]: 2.910

C11H20BClN2O3 (±0.012 eV)

O=C(NB(O)O)[C@@H]1CN[C@H]2CCCC[C@@H]2C[C@H]1Cl: 0.000
O=C(NB(O)O)[C@@H]1CN[C@@H]2CCCC[C@H]2C[C@H]1Cl: 0.023
O=C(NB(O)O)[C@@H]1CN[C@@H]2CCCC[C@@H]2C[C@H]1Cl: 0.089
O=C(NB(O)O)[C@@H]1CN[C@@H]2CCCC[C@@H]2C[C@@H]1Cl: 0.227

C9H9ClO3S (±0.01 eV)

CS(=O)(=O)[C@@H]1O[C@H]1c1ccc(Cl)cc1: 0.000
CS(=O)(=O)[C@@H]1O[C@@H]1c1ccc(Cl)cc1: 0.164

C14H16N2O3S2 (±0.013 eV)

O=S(=O)(N[C@@H]1C[C@@H]2CCCO[C@@H]21)c1cccc2ncsc12: 0.000
O=S(=O)(N[C@@H]1C[C@H]2CCCO[C@H]21)c1cccc2ncsc12: 0.085
O=S(=O)(N[C@@H]1C[C@@H]2CCCO[C@H]21)c1cccc2ncsc12: 0.395
O=S(=O)(N[C@@H]1C[C@H]2CCCO[C@@H]21)c1cccc2ncsc12: 0.502

C8H6N4O (±0.01 eV)

C(=N\c1ncno1)/c1ccncc1: 0.000
C(=N/c1ncno1)/c1ccncc1: 0.257

C7H9F3OS2 (±0.01 eV)

C=C[C@@H](S/C=C/[S@](C)=O)C(F)(F)F: 0.000
C=C[C@@H](S/C=C/[S@@](C)=O)C(F)(F)F: 0.003
C=C[C@@H](S/C=C\[S@@](C)=O)C(F)(F)F: 0.130
C=C[C@@H](S/C=C\[S@](C)=O)C(F)(F)F: 0.133